Vibrations (computed, gas phase, harmonic)

O=C(CC#Cc1cccnc1)c1nnno1, C10H6N4O2

Frequencies (harmonic, cm-1): 13, 21, 31, 51, 96, 113, 145, 188, 234, 284, 357, 363, 405, 460, 496, 515, 527, 539, 631, 688, 706, 718, 732, 742, 810, 820, 937, 947, 969, 973, 976, 1006, 1023, 1043, 1052, 1068, 1104, 1135, 1213, 1225, 1260, 1288, 1356, 1363, 1412, 1418, 1439, 1445, 1513, 1559, 1607, 1637, 1791, 2316, 3042, 3076, 3178, 3181, 3199, 3214
Zero-point energy: 93.9 kcal/mol
Entropy at 298.15 K (vibrations below 60 cm^-1 counted as 60): 492.7 J/(mol K)
Rotational constants (GHz): 2.631, 0.162, 0.152

CN(C)c1cnon1, C4H7N3O

Frequencies (harmonic, cm-1): 73, 157, 189, 214, 247, 376, 380, 496, 611, 624, 716, 851, 901, 919, 957, 1016, 1055, 1086, 1129, 1179, 1199, 1271, 1304, 1451, 1456, 1468, 1492, 1501, 1504, 1512, 1538, 1639, 2998, 3007, 3104, 3107, 3145, 3158, 3279
Zero-point energy: 74.8 kcal/mol
Entropy at 298.15 K (vibrations below 60 cm^-1 counted as 60): 358.3 J/(mol K)
Rotational constants (GHz): 4.760, 1.635, 1.251

OB(O)[C@@H]1CCCOC1, C5H11BO3

Frequencies (harmonic, cm-1): 73, 133, 167, 267, 283, 327, 405, 435, 469, 525, 528, 661, 671, 778, 788, 841, 889, 893, 912, 950, 1013, 1037, 1052, 1082, 1114, 1125, 1128, 1213, 1225, 1250, 1299, 1311, 1336, 1359, 1380, 1393, 1410, 1427, 1455, 1491, 1498, 1505, 1518, 2987, 2994, 3011, 3023, 3042, 3074, 3092, 3101, 3113, 3734, 3902
Zero-point energy: 108.2 kcal/mol
Entropy at 298.15 K (vibrations below 60 cm^-1 counted as 60): 374.7 J/(mol K)
Rotational constants (GHz): 2.612, 1.308, 1.174

COc1ccc(/C=C/N(C)C)cc1, C11H15NO

Frequencies (harmonic, cm-1): 32, 55, 87, 96, 151, 191, 219, 235, 237, 263, 282, 334, 350, 413, 426, 432, 481, 521, 537, 588, 649, 729, 781, 809, 826, 849, 858, 904, 944, 962, 972, 1029, 1084, 1085, 1110, 1127, 1130, 1174, 1183, 1197, 1213, 1230, 1248, 1284, 1325, 1333, 1341, 1384, 1387, 1447, 1451, 1474, 1479, 1492, 1498, 1506, 1515, 1518, 1528, 1554, 1622, 1662, 1697, 2968, 2980, 3018, 3084, 3085, 3086, 3130, 3134, 3155, 3162, 3171, 3179, 3183, 3204, 3216
Zero-point energy: 150.5 kcal/mol
Entropy at 298.15 K (vibrations below 60 cm^-1 counted as 60): 474.1 J/(mol K)
Rotational constants (GHz): 3.018, 0.282, 0.264